Reaction enthalpies from bond strengths, calculated (gas phase, 298.15 K, bond dissociation enthalpies in kJ/mol, machine-learned potential, ±2 kJ/mol):

CC(=O)OC1CCCCC1C(F)(F)F + C (methane) → CC (ethane) + O=COC1CCCCC1C(F)(F)F; broken C-C in CC(=O)OC1CCCCC1C(F)(F)F 396.1, C-H in C (methane) 438.0; formed C-C in CC (ethane) 376.5, C-H in O=COC1CCCCC1C(F)(F)F 414.4; ΔH 834.1 - 790.9 = 43.2 kJ/mol

CC(C)c1csc(C2CC2)n1 + ClCl (chlorine) → CC(Cl)c1csc(C2CC2)n1 + CCl (chloromethane); broken C-C in CC(C)c1csc(C2CC2)n1 323.3, Cl-Cl in ClCl (chlorine) 242.0; formed C-Cl in CC(Cl)c1csc(C2CC2)n1 301.0, C-Cl in CCl (chloromethane) 349.7; ΔH 565.3 - 650.7 = -85.4 kJ/mol

COC(=O)c1ccc(C=O)[nH]1 + [H][H] (hydrogen) → COC=O (methyl formate) + O=Cc1ccc[nH]1; broken C-C in COC(=O)c1ccc(C=O)[nH]1 484.6, H-H in [H][H] (hydrogen) 435.4; formed C-H in COC=O (methyl formate) 415.9, C-H in O=Cc1ccc[nH]1 500.3; ΔH 920.0 - 916.2 = 3.8 kJ/mol